Relaxed molecules: calculated positions (Å); atoms in the order of the SMILES, hydrogens last

{"atoms": ["N", "C", "O", "C", "N", "C", "O", "C", "C", "C", "C", "C", "C", "C", "C", "H", "H", "H", "H", "H", "H", "H", "H", "H", "H", "H", "H", "H", "H"],
 "positions": [[-0.174, -1.536, 2.491], [0.92, -0.778, 2.272], [1.14, 0.284, 2.833], [1.886, -1.358, 1.242], [1.403, -1.208, -0.123], [0.511, -2.1, -0.6], [0.047, -3.027, 0.049], [1.857, -0.082, -0.919], [1.254, 1.257, -0.488], [-0.241, 1.284, -0.66], [-1.091, 1.306, 0.445], [-2.473, 1.292, 0.275], [-3.022, 1.256, -1.001], [-2.182, 1.242, -2.111], [-0.804, 1.256, -1.938], [-0.365, -2.309, 1.87], [-0.902, -1.153, 3.067], [2.035, -2.421, 1.432], [2.827, -0.826, 1.337], [0.239, -1.919, -1.648], [1.594, -0.29, -1.956], [2.946, -0.035, -0.859], [1.513, 1.455, 0.552], [1.717, 2.036, -1.096], [-0.664, 1.338, 1.438], [-3.119, 1.312, 1.141], [-4.094, 1.244, -1.132], [-2.601, 1.226, -3.108], [-0.157, 1.255, -2.809]]}

Bonds of each atom but hydrogen, with their lengths:
N1: C2 1.349, H16 1.010, H17 1.004
C2: N1 1.349, O3 1.221, C4 1.527
O3: C2 1.221
C4: C2 1.527, N5 1.456, H18 1.090, H19 1.085
N5: C4 1.456, C6 1.349, C8 1.452
C6: N5 1.349, O7 1.223, H20 1.098
O7: C6 1.223
C8: N5 1.452, C9 1.530, H21 1.090, H22 1.092
C9: C8 1.530, C10 1.505, H23 1.090, H24 1.091
C10: C9 1.505, C11 1.394, C15 1.397
C11: C10 1.394, C12 1.392, H25 1.081
C12: C11 1.392, C13 1.390, H26 1.081
C13: C12 1.390, C14 1.392, H27 1.080
C14: C13 1.392, C15 1.389, H28 1.082
C15: C10 1.397, C14 1.389, H29 1.085

Double bonds: C2=O3, C6=O7
Aromatic bonds: C10:C11, C10:C15, C11:C12, C12:C13, C13:C14, C14:C15

SMILES: NC(=O)CN(C=O)CCc1ccccc1

---

{"atoms": ["N", "C", "C", "C", "C", "C", "C", "C", "C", "C", "C", "C", "C", "H", "H", "H", "H", "H", "H", "H", "H", "H", "H", "H", "H", "H", "H", "H", "H", "H"],
 "positions": [[1.801, -0.629, -3.946], [1.213, -0.706, -2.953], [0.486, -0.773, -1.687], [0.761, 0.456, -0.804], [2.258, 0.676, -0.592], [2.908, -0.527, 0.085], [2.081, -1.035, 1.229], [0.823, -0.645, 1.448], [0.077, 0.319, 0.564], [-1.394, -0.048, 0.473], [-2.345, 0.895, -0.298], [-3.416, 0.626, 0.781], [-2.283, 0.161, 1.722], [0.773, -1.688, -1.169], [-0.577, -0.847, -1.915], [0.343, 1.327, -1.315], [2.382, 1.557, 0.043], [2.751, 0.888, -1.541], [3.07, -1.333, -0.638], [3.903, -0.257, 0.444], [2.538, -1.753, 1.9], [0.286, -1.037, 2.305], [0.116, 1.313, 1.03], [-1.514, -1.076, 0.117], [-1.985, 1.924, -0.246], [-2.585, 0.657, -1.333], [-4.033, 1.46, 1.102], [-4.06, -0.206, 0.498], [-2.473, -0.693, 2.369], [-1.906, 0.989, 2.324]]}

Bonds of each atom but hydrogen, with their lengths:
N1: C2 1.157
C2: N1 1.157, C3 1.461
C3: C2 1.461, C4 1.538, H14 1.090, H15 1.090
C4: C3 1.538, C5 1.528, C9 1.536, H16 1.093
C5: C4 1.528, C6 1.526, H17 1.093, H18 1.090
C6: C5 1.526, C7 1.500, H19 1.095, H20 1.092
C7: C6 1.500, C8 1.335, H21 1.084
C8: C7 1.335, C9 1.506, H22 1.085
C9: C4 1.536, C8 1.506, C10 1.519, H23 1.099
C10: C9 1.519, C11 1.545, C13 1.547, H24 1.094
C11: C10 1.545, C12 1.544, H25 1.091, H26 1.089
C12: C11 1.544, C13 1.544, H27 1.086, H28 1.090
C13: C10 1.547, C12 1.544, H29 1.088, H30 1.091

Double bond: C7=C8
Triple bond: N1#C2

SMILES: N#CC[C@@H]1CCC=C[C@@H]1C1CCC1